## Conformers of N#C[C@@](N)(Br)CF (calculated, gas phase, atoms numbered as in the SMILES, hydrogens last, from a machine-learned potential, ±0.1 kcal/mol)

| conformer | shape | ΔE (kcal/mol) |
| --- | --- | --- |
| 1 | C2-C3-N4-H8 -177°; C2-C3-C6-F7 177° | 0.00 |
| 2 | C2-C3-N4-H8 178°; C2-C3-C6-F7 63° | 1.02 |
| 3 | C2-C3-N4-H8 47°; C2-C3-C6-F7 67° | 2.12 |
| 4 | C2-C3-N4-H8 -176°; C2-C3-C6-F7 67° | 3.80 |
| 5 | C2-C3-N4-H8 -45°; C2-C3-C6-F7 176° | 4.65 |